## Enthalpies of homolysis, calculated (isolated molecules, 298.15 K, machine-learned potential, ±2 kJ/mol)

### Cc1ccc(CN=CC#N)cc1

bond: radicals formed | enthalpy of homolysis (kJ/mol)
C-N: [CH2]c1ccc(C)cc1 + [N]=CC#N | 278.9
C-H: Cc1ccc([CH]N=CC#N)cc1 + hydrogen atom, [H] | 305.4
C-C: Cc1cc[c]cc1 + [CH2]N=CC#N | 362.3
C-H: [CH2]c1ccc(CN=CC#N)cc1 + hydrogen atom, [H] | 374.5
C-H: Cc1ccc(CN=[C]C#N)cc1 + hydrogen atom, [H] | 403.4
C-C: methyl radical, [CH3] + N#CC=NCc1cc[c]cc1 | 433.1
C-H: Cc1[c]cc(CN=CC#N)cc1 + hydrogen atom, [H] | 471.0
C-H: Cc1c[c]c(CN=CC#N)cc1 + hydrogen atom, [H] | 472.8
C-C: [CH]=NCc1ccc(C)cc1 + [C]#N | 484.8

### ClC=NCCc1ccccc1

C-C: [CH2]N=CCl + benzyl radical, [CH2]c1ccccc1 | 278.5
C-N: [N]=CCl + [CH2]Cc1ccccc1 | 343.8
C-H: ClC=N[CH]Cc1ccccc1 + hydrogen atom, [H] | 361.7
C-Cl: chlorine atom, [Cl] + [CH]=NCCc1ccccc1 | 365.6
C-H: ClC=NC[CH]c1ccccc1 + hydrogen atom, [H] | 387.0
C-H: Cl[C]=NCCc1ccccc1 + hydrogen atom, [H] | 418.2
C-C: [CH2]CN=CCl + phenyl radical, [c]1ccccc1 | 435.0
C-H: ClC=NCCc1[c]cccc1 + hydrogen atom, [H] | 470.7
C-H: ClC=NCCc1c[c]ccc1 + hydrogen atom, [H] | 471.0
C-H: ClC=NCCc1cc[c]cc1 + hydrogen atom, [H] | 472.3